Proton affinities, calculated (isolated molecules, 298.15 K, ±1.9 kJ/mol)

O=C(O)c1noc(S)n1

| ion formed | atom | proton affinity (kJ/mol) |
| --- | --- | --- |
| O=C(O)c1noc(S)[nH+]1 | N | 840 |
| O=C(O)c1nc(S)o[nH+]1 | N | 810 |
| OC(=[OH+])c1noc(S)n1 | O | 792 |
| O=C([OH2+])c1noc(S)n1 | O | 707 |
| O=C(O)c1noc([SH2+])n1 | S | 661 |

OC(O)CCCl

| ion formed | atom | proton affinity (kJ/mol) |
| --- | --- | --- |
| OC([OH2+])CCCl | O | 802 |